## Conformers, calculated (gas phase, atoms numbered as in the SMILES, hydrogens last, from a machine-learned potential, ±0.4 kJ/mol)

### C(=C/[C@]12CCCN[C@@H]1NCOC2)/[C@@H]1CCOCO1

{"conformer": "1", "shape": "C1-C2-C3-C4 -97°; C2-C1-C13-C14 -175°; C2 on C3 axial; C12 on C3 equatorial; N9 on C8 equatorial; C2 on C3 axial; C4 on C3 equatorial; N7 on C8 equatorial; C1 on C13 equatorial", "delta_e_kj_per_mol": 0.0}
{"conformer": "2", "shape": "C1-C2-C3-C4 -65°; C2-C1-C13-C14 -111°; C2 on C3 axial; C12 on C3 equatorial; N9 on C8 equatorial; C2 on C3 axial; C4 on C3 equatorial; N7 on C8 equatorial; C1 on C13 equatorial", "delta_e_kj_per_mol": 22.2}
{"conformer": "3", "shape": "C1-C2-C3-C4 -56°; C2-C1-C13-C14 -137°; C2 on C3 axial; C12 on C3 equatorial; N9 on C8 equatorial; C2 on C3 axial; C4 on C3 equatorial; N7 on C8 equatorial; C1 on C13 equatorial", "delta_e_kj_per_mol": 22.8}
{"conformer": "4", "shape": "C1-C2-C3-C4 -87°; C2-C1-C13-C14 177°; C2 on C3 axial; C12 on C3 equatorial; N9 on C8 equatorial; C2 on C3 axial; C4 on C3 equatorial; N7 on C8 equatorial; C1 on C13 equatorial", "delta_e_kj_per_mol": 26.0}
{"conformer": "5", "shape": "C1-C2-C3-C4 -32°; C2-C1-C13-C14 -80°; C2 on C3 axial; C12 on C3 equatorial; N9 on C8 equatorial; C2 on C3 axial; C4 on C3 equatorial; N7 on C8 equatorial; C1 on C13 equatorial", "delta_e_kj_per_mol": 31.3}

### C(=C/[C@]12CCNC[C@H]1CCCN2)/C1CCC1

{"conformer": "1", "shape": "C1-C2-C3-C4 -81°; C2-C1-C13-C14 133°; C2 on C3 equatorial; N12 on C3 axial; C9 on C8 equatorial; C2 on C3 axial; C4 on C3 equatorial; C7 on C8 axial", "delta_e_kj_per_mol": 0.0}
{"conformer": "2", "shape": "C1-C2-C3-C4 -178°; C2-C1-C13-C14 152°; C2 on C3 axial; N12 on C3 equatorial; C9 on C8 axial; C2 on C3 equatorial; C4 on C3 axial; C7 on C8 equatorial", "delta_e_kj_per_mol": 1.1}
{"conformer": "3", "shape": "C1-C2-C3-C4 -79°; C2-C1-C13-C14 140°; C2 on C3 equatorial; N12 on C3 axial; C9 on C8 equatorial; C2 on C3 axial; C4 on C3 equatorial; C7 on C8 axial", "delta_e_kj_per_mol": 1.9}
{"conformer": "4", "shape": "C1-C2-C3-C4 -143°; C2-C1-C13-C14 -169°; C2 on C3 axial; N12 on C3 equatorial; C9 on C8 axial; C2 on C3 equatorial; C4 on C3 axial; C7 on C8 equatorial", "delta_e_kj_per_mol": 12.0}
{"conformer": "5", "shape": "C1-C2-C3-C4 -74°; C2-C1-C13-C14 -88°; C2 on C3 equatorial; N12 on C3 axial; C9 on C8 equatorial; C2 on C3 axial; C4 on C3 equatorial; C7 on C8 axial", "delta_e_kj_per_mol": 16.3}

### C(=C/[C@]12CCNC[C@@H]1CCCN2)/C1CCC1

{"conformer": "1", "shape": "C1-C2-C3-C4 -75°; C2-C1-C13-C14 157°; C2 on C3 axial; N12 on C3 equatorial; C9 on C8 equatorial; C2 on C3 axial; C4 on C3 equatorial; C7 on C8 equatorial", "delta_e_kj_per_mol": 0.0}
{"conformer": "2", "shape": "C1-C2-C3-C4 -64°; C2-C1-C13-C14 124°; C2 on C3 axial; N12 on C3 equatorial; C9 on C8 equatorial; C2 on C3 axial; C4 on C3 equatorial; C7 on C8 equatorial", "delta_e_kj_per_mol": 1.1}
{"conformer": "3", "shape": "C1-C2-C3-C4 -86°; C2-C1-C13-C14 69°; C2 on C3 axial; N12 on C3 equatorial; C9 on C8 equatorial; C2 on C3 axial; C4 on C3 equatorial; C7 on C8 equatorial", "delta_e_kj_per_mol": 3.9}
{"conformer": "4", "shape": "C1-C2-C3-C4 -85°; C2-C1-C13-C14 70°; C2 on C3 axial; N12 on C3 equatorial; C9 on C8 equatorial; C2 on C3 axial; C4 on C3 equatorial; C7 on C8 equatorial", "delta_e_kj_per_mol": 4.1}
{"conformer": "5", "shape": "C1-C2-C3-C4 -71°; C2-C1-C13-C14 -89°; C2 on C3 axial; N12 on C3 equatorial; C9 on C8 equatorial; C2 on C3 axial; C4 on C3 equatorial; C7 on C8 equatorial", "delta_e_kj_per_mol": 15.8}